Conformers (computed, gas phase, atoms numbered as in the SMILES, hydrogens last, machine-learned potential, ±0.1 kcal/mol):

N/C(=C(/F)[C@H]1CCCC[C@@H]1C(F)F)[C@@H]1CCCCCCO1

conformer	shape	energy above the lowest (kcal/mol)
1	H22-N1-C2-C3 31°; C2-C3-C5-C6 128°; C9-C10-C11-F12 56°; N1-C2-C14-C15 -170°; C3 on C5 equatorial; C11 on C10 equatorial	0.00
2	H22-N1-C2-C3 67°; C2-C3-C5-C6 -92°; C9-C10-C11-F12 -62°; N1-C2-C14-C15 91°; C3 on C5 equatorial; C11 on C10 equatorial; hydrogen bond N1-H···O21 2.13 Å	0.55
3	H22-N1-C2-C3 -13°; C2-C3-C5-C6 137°; C9-C10-C11-F12 58°; N1-C2-C14-C15 79°; C3 on C5 equatorial; C11 on C10 equatorial	1.57
4	H22-N1-C2-C3 -166°; C2-C3-C5-C6 136°; C9-C10-C11-F12 64°; N1-C2-C14-C15 170°; C3 on C5 equatorial; C11 on C10 equatorial	2.75
5	H22-N1-C2-C3 -158°; C2-C3-C5-C6 -78°; C9-C10-C11-F12 162°; N1-C2-C14-C15 85°; C3 on C5 equatorial; C11 on C10 equatorial; hydrogen bond N1-H···O21 2.11 Å	3.47

N/C(=C/NC(=O)c1noc(F)n1)c1ccnc2c1S[C@H]1CC[C@@H]21

conformer	shape	energy above the lowest (kcal/mol)
1	H24-N1-C2-C3 135°; C2-C3-N4-C5 179°; C3-N4-C5-O6 3°; N4-C5-C7-N8 180°; N1-C2-C13-C14 -47°	0.00
2	H24-N1-C2-C3 -135°; C2-C3-N4-C5 -171°; C3-N4-C5-O6 -2°; N4-C5-C7-N8 -179°; N1-C2-C13-C14 45°	0.29
3	H24-N1-C2-C3 135°; C2-C3-N4-C5 169°; C3-N4-C5-O6 5°; N4-C5-C7-N8 -179°; N1-C2-C13-C14 -45°	0.62
4	H24-N1-C2-C3 9°; C2-C3-N4-C5 176°; C3-N4-C5-O6 3°; N4-C5-C7-N8 0°; N1-C2-C13-C14 -48°	0.73
5	H24-N1-C2-C3 -19°; C2-C3-N4-C5 -180°; C3-N4-C5-O6 -1°; N4-C5-C7-N8 180°; N1-C2-C13-C14 119°	1.83

N/C(=C\NC(=O)c1noc(F)n1)c1ccnc2c1S[C@H]1CC[C@@H]21

conformer	shape	energy above the lowest (kcal/mol)
1	H24-N1-C2-C3 -160°; C2-C3-N4-C5 39°; C3-N4-C5-O6 -2°; N4-C5-C7-N8 177°; N1-C2-C13-C14 36°; hydrogen bond N1-H···O6 1.89 Å; hydrogen bond N4-H···N12 2.23 Å	0.00
2	H24-N1-C2-C3 -171°; C2-C3-N4-C5 -173°; C3-N4-C5-O6 4°; N4-C5-C7-N8 -179°; N1-C2-C13-C14 -137°	0.21
3	H24-N1-C2-C3 -168°; C2-C3-N4-C5 -173°; C3-N4-C5-O6 4°; N4-C5-C7-N8 6°; N1-C2-C13-C14 -137°	0.80
4	H24-N1-C2-C3 -160°; C2-C3-N4-C5 39°; C3-N4-C5-O6 -2°; N4-C5-C7-N8 -5°; N1-C2-C13-C14 35°; hydrogen bond N1-H···O6 1.89 Å	0.85
5	H24-N1-C2-C3 -57°; C2-C3-N4-C5 172°; C3-N4-C5-O6 -5°; N4-C5-C7-N8 -2°; N1-C2-C13-C14 139°	1.04

N/C(=C\c1ccno1)c1ccc(O)cc1OC(F)(F)F

conformer	shape	energy above the lowest (kcal/mol)
1	H21-N1-C2-C3 -151°; C2-C3-C4-C5 177°; N1-C2-C9-C10 42°; C11-C12-O13-H28 1°; C14-C15-O16-C17 -88°	0.00
2	H21-N1-C2-C3 -15°; C2-C3-C4-C5 179°; N1-C2-C9-C10 132°; C11-C12-O13-H28 -180°; C14-C15-O16-C17 84°	0.11
3	H21-N1-C2-C3 13°; C2-C3-C4-C5 -178°; N1-C2-C9-C10 -42°; C11-C12-O13-H28 0°; C14-C15-O16-C17 13°	1.19
4	H21-N1-C2-C3 13°; C2-C3-C4-C5 -179°; N1-C2-C9-C10 -42°; C11-C12-O13-H28 -180°; C14-C15-O16-C17 23°	1.33
5	H21-N1-C2-C3 166°; C2-C3-C4-C5 18°; N1-C2-C9-C10 -118°; C11-C12-O13-H28 -2°; C14-C15-O16-C17 65°	2.56

N/C(=N/O)N(N)c1nc[nH]c1NC(F)(F)F

conformer	shape	energy above the lowest (kcal/mol)
1	H17-N1-C2-N3 25°; C2-N3-O4-H19 161°; N1-C2-N5-N6 15°; C2-N5-N6-H20 -109°; C2-N5-C7-N8 -157°; hydrogen bond N12-H···N3 2.27 Å; hydrogen bond N12-H···O4 2.29 Å	0.00
2	H17-N1-C2-N3 -153°; C2-N3-O4-H19 157°; N1-C2-N5-N6 4°; C2-N5-N6-H20 -118°; C2-N5-C7-N8 -155°; hydrogen bond N12-H···N3 2.24 Å; hydrogen bond N12-H···O4 2.25 Å	1.07
3	H17-N1-C2-N3 -15°; C2-N3-O4-H19 -176°; N1-C2-N5-N6 125°; C2-N5-N6-H20 65°; C2-N5-C7-N8 -36°; hydrogen bond N1-H···N8 2.07 Å; hydrogen bond N6-H···O4 2.01 Å	1.68
4	H17-N1-C2-N3 16°; C2-N3-O4-H19 -177°; N1-C2-N5-N6 3°; C2-N5-N6-H20 -135°; C2-N5-C7-N8 -81°; hydrogen bond N12-H···O4 2.09 Å	2.01
5	H17-N1-C2-N3 -18°; C2-N3-O4-H19 -177°; N1-C2-N5-N6 120°; C2-N5-N6-H20 66°; C2-N5-C7-N8 -9°; hydrogen bond N1-H···N8 1.97 Å; hydrogen bond N6-H···O4 2.02 Å	2.20

N/C(=N\O)N(N)c1nc[nH]c1NC(F)(F)F

conformer	shape	energy above the lowest (kcal/mol)
1	H17-N1-C2-N3 -17°; C2-N3-O4-H19 164°; N1-C2-N5-N6 -22°; C2-N5-N6-H20 131°; C2-N5-C7-N8 128°; hydrogen bond N12-H···N3 1.97 Å	0.00
2	H17-N1-C2-N3 15°; C2-N3-O4-H19 179°; N1-C2-N5-N6 -179°; C2-N5-N6-H20 -44°; C2-N5-C7-N8 -3°; hydrogen bond N1-H···N8 1.97 Å	2.29
3	H17-N1-C2-N3 12°; C2-N3-O4-H19 163°; N1-C2-N5-N6 -14°; C2-N5-N6-H20 -108°; C2-N5-C7-N8 119°; hydrogen bond N12-H···N3 2.00 Å	2.88
4	H17-N1-C2-N3 170°; C2-N3-O4-H19 166°; N1-C2-N5-N6 -8°; C2-N5-N6-H20 135°; C2-N5-C7-N8 128°; hydrogen bond N12-H···N3 1.90 Å	3.04